## Interaction energies (computed, gas phase, molecules kept rigid in the shapes that they have in contact, zero with the same shapes far apart, ±0.1 kcal/mol)

### C=CC/C=C/O and ammonia (N), H···N

| distance (Å) | energy (kcal/mol) |
| --- | --- |
| 1.49 | -3.3 |
| 1.69 | -7.7 |
| 1.89 | -8.7 |
| 2.09 | -8.2 |
| 2.29 | -7.2 |
| 2.59 | -5.5 |
| 2.89 | -4.1 |
| 3.39 | -2.5 |
| 3.89 | -1.6 |
| 4.89 | -0.7 |
| 5.89 | -0.3 |
| 7.89 | -0.1 |

### CCCC(=O)Br and uracil (O=c1cc[nH]c(=O)[nH]1), Br···H

| distance (Å) | energy (kcal/mol) |
| --- | --- |
| 2.17 | -4.9 |
| 2.37 | -8.4 |
| 2.57 | -9.1 |
| 2.77 | -8.7 |
| 2.97 | -7.7 |
| 3.27 | -6.2 |
| 3.57 | -4.8 |
| 4.07 | -3.2 |
| 4.57 | -2.2 |
| 5.57 | -1.1 |
| 6.57 | -0.6 |
| 8.57 | -0.3 |

### hydrogen chloride (Cl) and methane (C), Cl···C

| distance (Å) | energy (kcal/mol) |
| --- | --- |
| 3.40 | -0.2 |
| 3.60 | -1.0 |
| 3.80 | -1.2 |
| 4.00 | -1.1 |
| 4.20 | -0.9 |
| 4.50 | -0.6 |
| 4.80 | -0.4 |
| 5.30 | -0.2 |
| 5.80 | -0.1 |
| 6.80 | -0.1 |
| 7.80 | 0.0 |
| 9.80 | 0.0 |

### C=C/C=C/S and trimethylamine (CN(C)C), S···N

| distance (Å) | energy (kcal/mol) |
| --- | --- |
| 2.99 | -3.4 |
| 3.19 | -6.0 |
| 3.39 | -6.6 |
| 3.59 | -6.3 |
| 3.79 | -5.6 |
| 4.09 | -4.3 |
| 4.39 | -3.3 |
| 4.89 | -2.0 |
| 5.39 | -1.2 |
| 6.39 | -0.5 |
| 7.39 | -0.3 |
| 9.39 | -0.1 |